## Reaction energies, calculated (gas phase, 298.15 K, from a machine-learned potential, ±3 kJ/mol)

| reaction | reaction enthalpy (kJ/mol) | ΔG (kJ/mol) |
| --- | --- | --- |
| O=Cc1cc2ccccc2[nH]1 + chlorine, ClCl ⇌ O=Cc1[nH]c2ccccc2c1Cl + hydrogen chloride, Cl | -113 | -111 |
| CN(C)C1CCN(C(F)(F)F)C1 + chlorine, ClCl ⇌ CN(C)C1CN(C(F)(F)F)CC1Cl + hydrogen chloride, Cl | -120 | -118 |
| C#CCC(=O)C(=O)COC(C)=O + methane, C ⇌ C#CCC(=O)C(C)=O + methyl acetate, COC(C)=O | 8 | -5 |
| Cc1ccc2nc(C3CC3)[nH]c2c1 + chlorine, ClCl ⇌ Cc1cc(Cl)c2nc(C3CC3)[nH]c2c1 + hydrogen chloride, Cl | -121 | -118 |
| NCc1cnc(C(=O)O)cn1 + chlorine, ClCl ⇌ NCc1ncc(C(=O)O)nc1Cl + hydrogen chloride, Cl | -122 | -120 |
| COC(=O)COC(=O)C(O)C(=O)O + methylamine, CN ⇌ CNC(=O)C(O)C(=O)OCC(=O)OC + water, O | -51 | -48 |